## Bonds broken and formed (calculated, isolated molecules, 298.15 K, bond dissociation enthalpies in kJ/mol, ±2 kJ/mol)

ClC1CSCS1 + bromine, BrBr → ClC1SCSC1Br + hydrogen bromide, Br
Broken: C-H in ClC1CSCS1 373.8, Br-Br in bromine, BrBr 192.5
Formed: C-Br in ClC1SCSC1Br 242.3, H-Br in hydrogen bromide, Br 364.7
ΔH = 566.3 - 607.0 = -40.7 kJ/mol

COCC(N)CN + hydrogen peroxide, OO → COCC(N)(O)CN + water, O
Broken: C-H in COCC(N)CN 386.5, O-O in hydrogen peroxide, OO 209.5
Formed: C-O in COCC(N)(O)CN 408.5, H-O in water, O 496.4
ΔH = 596.0 - 904.9 = -308.9 kJ/mol